Calculated conformers of CC(=O)Nc1cccc2ccc(C(C)(C)C)cc12 (isolated molecules, atoms numbered as in the SMILES, hydrogens last, ±0.1 kcal/mol)

conformer: shape, relative energy (kcal/mol)
1: C1-C2-N4-C5 177°; C2-N4-C5-C6 5°; C11-C12-C13-C14 60°, 0.00
2: C1-C2-N4-C5 -11°; C2-N4-C5-C6 106°; C11-C12-C13-C14 60°, 0.53
3: C1-C2-N4-C5 -1°; C2-N4-C5-C6 64°; C11-C12-C13-C14 -180°, 0.78
4: C1-C2-N4-C5 177°; C2-N4-C5-C6 -4°; C11-C12-C13-C14 -3°, 0.93
5: C1-C2-N4-C5 -11°; C2-N4-C5-C6 106°; C11-C12-C13-C14 120°, 1.26